Relaxed molecules, calculated positions (Å). Atoms in the order of the SMILES, hydrogens last

CP(C)CC(C=O)C=O

atom x y z
C1 -1.311 1.184 1.171
P2 -0.266 1.490 -0.310
C3 -1.593 1.619 -1.571
C4 0.296 -0.224 -0.693
C5 1.369 -0.730 0.255
C6 0.822 -1.308 1.547
O7 1.496 -1.477 2.532
C8 2.241 -1.820 -0.362
O9 2.132 -2.203 -1.497
H10 -1.872 2.092 1.393
H11 -2.017 0.365 1.015
H12 -0.693 0.966 2.041
H13 -1.148 1.667 -2.564
H14 -2.277 0.771 -1.529
H15 -2.156 2.538 -1.411
H16 -0.552 -0.918 -0.708
H17 0.703 -0.214 -1.706
H18 2.068 0.060 0.549
H19 -0.239 -1.615 1.522
H20 2.996 -2.241 0.322

Bonds of each atom but hydrogen, with their lengths:
C1: P2 1.838, H10 1.090, H11 1.092, H12 1.089
P2: C1 1.838, C3 1.835, C4 1.844
C3: P2 1.835, H13 1.089, H14 1.090, H15 1.090
C4: P2 1.844, C5 1.519, H16 1.096, H17 1.092
C5: C4 1.519, C6 1.517, C8 1.526, H18 1.095
C6: C5 1.517, O7 1.205, H19 1.105
O7: C6 1.205
C8: C5 1.526, O9 1.203, H20 1.102
O9: C8 1.203

Angles: C1–P2–C3 99°, C1–P2–C4 101°, C3–P2–C4 98°, P2–C4–C5 113°, C4–C5–C6 114°, C4–C5–C8 113°, C6–C5–C8 106°, C5–C6–O7 123°, C5–C8–O9 124°

C=C/C=C\[C@@H](C=O)C(=O)OC

atom x y z
C1 -1.207 -3.704 1.145
C2 -0.796 -2.515 0.685
C3 -1.403 -1.262 1.100
C4 -1.033 -0.039 0.691
C5 0.094 0.213 -0.278
C6 -0.423 -0.095 -1.681
O7 -0.024 -1.016 -2.344
C8 0.509 1.666 -0.255
O9 -0.259 2.590 -0.178
O10 1.832 1.797 -0.389
C11 2.292 3.155 -0.445
H12 -0.747 -4.622 0.815
H13 -2.018 -3.776 1.858
H14 0.008 -2.477 -0.040
H15 -2.229 -1.336 1.799
H16 -1.572 0.835 1.028
H17 0.957 -0.422 -0.098
H18 -1.227 0.573 -2.033
H19 1.836 3.671 -1.285
H20 3.367 3.090 -0.568
H21 2.040 3.674 0.476

Bonds of each atom but hydrogen, with their lengths:
C1: C2 1.339, H12 1.079, H13 1.082
C2: C1 1.339, C3 1.453, H14 1.083
C3: C2 1.453, C4 1.342, H15 1.085
C4: C3 1.342, C5 1.508, H16 1.081
C5: C4 1.508, C6 1.527, C8 1.511, H17 1.086
C6: C5 1.527, O7 1.203, H18 1.103
O7: C6 1.203
C8: C5 1.511, O9 1.204, O10 1.336
O9: C8 1.204
O10: C8 1.336, C11 1.435
C11: O10 1.435, H19 1.086, H20 1.084, H21 1.087

Angles: C1–C2–C3 123°, C2–C3–C4 126°, C3–C4–C5 124°, C4–C5–C6 108°, C4–C5–C8 111°, C6–C5–C8 108°, C5–C6–O7 123°, C5–C8–O9 124°, C5–C8–O10 111°, O9–C8–O10 124°, C8–O10–C11 114°

C5 [C@@H]: H17, C6, C8 clockwise seen from C4
C3=C4 Z: C2 and C5 on the same side

C(=N/COc1ccccc1)/c1ccccc1

atom x y z
C1 -1.296 -1.558 -0.422
N2 -0.085 -1.475 -0.818
C3 0.419 -0.198 -1.292
O4 0.963 0.584 -0.246
C5 2.207 0.244 0.219
C6 2.831 1.201 1.017
C7 4.091 0.948 1.537
C8 4.739 -0.254 1.263
C9 4.105 -1.201 0.470
C10 2.836 -0.966 -0.053
C11 -2.357 -0.530 -0.322
C12 -3.665 -0.944 -0.593
C13 -4.720 -0.045 -0.537
C14 -4.482 1.279 -0.178
C15 -3.190 1.691 0.128
C16 -2.129 0.796 0.057
H17 -1.622 -2.558 -0.139
H18 1.194 -0.400 -2.032
H19 -0.362 0.418 -1.738
H20 2.317 2.132 1.212
H21 4.571 1.695 2.155
H22 5.721 -0.449 1.667
H23 4.593 -2.142 0.260
H24 2.332 -1.727 -0.630
H25 -3.849 -1.978 -0.857
H26 -5.725 -0.374 -0.763
H27 -5.302 1.981 -0.124
H28 -3.007 2.712 0.431
H29 -1.133 1.117 0.325

Bonds of each atom but hydrogen, with their lengths:
C1: N2 1.277, C11 1.481, H17 1.089
N2: C1 1.277, C3 1.452
C3: N2 1.452, O4 1.415, H18 1.090, H19 1.090
O4: C3 1.415, C5 1.371
C5: O4 1.371, C6 1.394, C10 1.391
C6: C5 1.394, C7 1.386, H20 1.081
C7: C6 1.386, C8 1.393, H21 1.082
C8: C7 1.393, C9 1.388, H22 1.080
C9: C8 1.388, C10 1.393, H23 1.081
C10: C5 1.391, C9 1.393, H24 1.080
C11: C1 1.481, C12 1.398, C16 1.398
C12: C11 1.398, C13 1.387, H25 1.083
C13: C12 1.387, C14 1.392, H26 1.081
C14: C13 1.392, C15 1.390, H27 1.081
C15: C14 1.390, C16 1.390, H28 1.081
C16: C11 1.398, C15 1.390, H29 1.080

Angles: N2–C1–C11 131°, C1–N2–C3 119°, N2–C3–O4 112°, C3–O4–C5 118°, O4–C5–C6 115°, O4–C5–C10 124°, C6–C5–C10 120°, C5–C6–C7 120°, C6–C7–C8 120°, C7–C8–C9 119°, C8–C9–C10 121°, C5–C10–C9 119°, C1–C11–C12 117°, C1–C11–C16 124°, C12–C11–C16 119°, C11–C12–C13 121°, C12–C13–C14 120°, C13–C14–C15 120°, C14–C15–C16 120°, C11–C16–C15 120°

C1=N2 Z: C11 and C3 on the same side

C[C@@H](F)c1ccc([N+](=O)[O-])cc1

atom x y z
C1 0.492 0.981 -2.759
C2 0.710 -0.344 -2.063
F3 2.062 -0.656 -2.138
C4 0.282 -0.313 -0.621
C5 -1.077 -0.381 -0.313
C6 -1.507 -0.311 1.003
C7 -0.554 -0.177 2.001
N8 -0.997 -0.109 3.399
O9 -2.198 -0.169 3.615
O10 -0.139 0.004 4.261
C11 0.802 -0.113 1.725
C12 1.216 -0.181 0.402
H13 -0.565 1.241 -2.748
H14 1.048 1.764 -2.245
H15 0.829 0.919 -3.792
H16 0.180 -1.143 -2.585
H17 -1.806 -0.495 -1.104
H18 -2.552 -0.364 1.265
H19 1.506 -0.014 2.536
H20 2.267 -0.141 0.161

Bonds of each atom but hydrogen, with their lengths:
C1: C2 1.512, H13 1.089, H14 1.089, H15 1.088
C2: C1 1.512, F3 1.390, C4 1.504, H16 1.092
F3: C2 1.390
C4: C2 1.504, C5 1.395, C12 1.392
C5: C4 1.395, C6 1.386, H17 1.082
C6: C5 1.386, C7 1.386, H18 1.079
C7: C6 1.386, N8 1.468, C11 1.385
N8: C7 1.468, O9 1.222, O10 1.221
O9: N8 1.222
O10: N8 1.221
C11: C7 1.385, C12 1.388, H19 1.078
C12: C4 1.392, C11 1.388, H20 1.079

Angles: C1–C2–F3 108°, C1–C2–C4 112°, F3–C2–C4 109°, C2–C4–C5 119°, C2–C4–C12 121°, C5–C4–C12 120°, C4–C5–C6 121°, C5–C6–C7 118°, C6–C7–N8 119°, C6–C7–C11 122°, N8–C7–C11 119°, C7–N8–O9 118°, C7–N8–O10 118°, O9–N8–O10 125°, C7–C11–C12 119°, C4–C12–C11 120°

C2 [C@@H]: H16, F3, C4 clockwise seen from C1

CC(C)C(=S)CCO

atom x y z
C1 -0.918 1.447 1.276
C2 -1.010 -0.054 0.978
C3 -2.152 -0.342 0.006
C4 0.333 -0.545 0.484
S5 1.367 -1.279 1.505
C6 0.648 -0.287 -0.964
C7 2.064 -0.601 -1.411
O8 3.023 0.245 -0.809
H9 -0.142 1.650 2.011
H10 -1.870 1.799 1.670
H11 -0.695 2.015 0.373
H12 -1.204 -0.571 1.918
H13 -3.098 -0.049 0.460
H14 -2.209 -1.403 -0.240
H15 -2.040 0.221 -0.921
H16 0.422 0.760 -1.186
H17 -0.055 -0.880 -1.559
H18 2.292 -1.652 -1.213
H19 2.140 -0.434 -2.483
H20 3.098 -0.040 0.107

Bonds of each atom but hydrogen, with their lengths:
C1: C2 1.533, H9 1.088, H10 1.089, H11 1.090
C2: C1 1.533, C3 1.527, C4 1.513, H12 1.090
C3: C2 1.527, H13 1.089, H14 1.091, H15 1.090
C4: C2 1.513, S5 1.628, C6 1.504
S5: C4 1.628
C6: C4 1.504, C7 1.518, H16 1.094, H17 1.095
C7: C6 1.518, O8 1.413, H18 1.094, H19 1.088
O8: C7 1.413, H20 0.962

Angles: C1–C2–C3 111°, C1–C2–C4 109°, C3–C2–C4 113°, C2–C4–S5 120°, C2–C4–C6 116°, S5–C4–C6 123°, C4–C6–C7 116°, C6–C7–O8 113°

CS(=O)(=O)C(=O)CC(F)F

atom x y z
C1 2.087 -1.751 -0.268
S2 0.550 -1.394 0.510
O3 -0.430 -2.358 0.101
O4 0.767 -1.126 1.901
C5 0.062 0.190 -0.267
O6 0.759 0.688 -1.106
C7 -1.255 0.713 0.233
C8 -1.517 2.118 -0.246
F9 -0.675 2.975 0.381
F10 -2.781 2.471 0.092
H11 1.935 -1.833 -1.339
H12 2.400 -2.703 0.153
H13 2.799 -0.967 -0.026
H14 -1.271 0.684 1.323
H15 -2.039 0.043 -0.124
H16 -1.394 2.248 -1.319

Bonds of each atom but hydrogen, with their lengths:
C1: S2 1.759, H11 1.085, H12 1.087, H13 1.086
S2: C1 1.759, O3 1.434, O4 1.433, C5 1.831
O3: S2 1.434
O4: S2 1.433
C5: S2 1.831, O6 1.199, C7 1.503
O6: C5 1.199
C7: C5 1.503, C8 1.507, H14 1.091, H15 1.091
C8: C7 1.507, F9 1.355, F10 1.355, H16 1.088
F9: C8 1.355
F10: C8 1.355

Angles: C1–S2–O3 110°, C1–S2–O4 110°, C1–S2–C5 103°, O3–S2–O4 120°, O3–S2–C5 106°, O4–S2–C5 107°, S2–C5–O6 120°, S2–C5–C7 113°, O6–C5–C7 127°, C5–C7–C8 112°, C7–C8–F9 110°, C7–C8–F10 109°, F9–C8–F10 107°

CP(C)CC(=S)C=O

atom x y z
C1 -1.593 0.524 -0.530
P2 -0.009 0.341 -1.439
C3 0.059 -1.484 -1.548
C4 1.279 0.685 -0.113
C5 0.980 0.045 1.180
S6 1.416 -1.457 1.634
C7 0.171 0.846 2.164
O8 -0.149 1.994 1.971
H9 -1.687 -0.162 0.315
H10 -1.706 1.547 -0.177
H11 -2.397 0.313 -1.233
H12 1.022 -1.799 -1.951
H13 -0.720 -1.805 -2.240
H14 -0.098 -1.979 -0.587
H15 1.307 1.768 -0.003
H16 2.217 0.323 -0.526
H17 -0.093 0.301 3.083

Bonds of each atom but hydrogen, with their lengths:
C1: P2 1.835, H9 1.092, H10 1.088, H11 1.089
P2: C1 1.835, C3 1.830, C4 1.880
C3: P2 1.830, H12 1.090, H13 1.090, H14 1.092
C4: P2 1.880, C5 1.473, H15 1.089, H16 1.087
C5: C4 1.473, S6 1.629, C7 1.505
S6: C5 1.629
C7: C5 1.505, O8 1.207, H17 1.101
O8: C7 1.207

Angles: C1–P2–C3 99°, C1–P2–C4 103°, C3–P2–C4 101°, P2–C4–C5 114°, C4–C5–S6 126°, C4–C5–C7 117°, S6–C5–C7 117°, C5–C7–O8 123°

C=C[C@@H](S/C=C\CC(=O)O)S(C)(=O)=O

atom x y z
C1 0.821 3.090 -0.386
C2 0.645 2.318 -1.457
C3 0.318 0.854 -1.434
S4 0.132 0.198 0.239
C5 0.427 -1.507 -0.059
C6 1.020 -2.299 0.839
C7 1.557 -1.831 2.163
C8 0.457 -1.865 3.193
O9 -0.297 -0.958 3.427
O10 0.377 -3.063 3.808
S11 -1.141 0.549 -2.463
C12 -2.461 1.346 -1.609
O13 -0.920 1.234 -3.705
O14 -1.391 -0.864 -2.470
H15 0.759 2.703 0.622
H16 1.052 4.138 -0.506
H17 0.717 2.735 -2.453
H18 1.087 0.286 -1.965
H19 0.029 -1.898 -0.985
H20 1.086 -3.356 0.617
H21 2.376 -2.471 2.484
H22 1.895 -0.800 2.085
H23 -0.380 -3.012 4.405
H24 -3.332 1.201 -2.243
H25 -2.602 0.872 -0.642
H26 -2.232 2.404 -1.509

Bonds of each atom but hydrogen, with their lengths:
C1: C2 1.332, H15 1.082, H16 1.080
C2: C1 1.332, C3 1.500, H17 1.082
C3: C2 1.500, S4 1.807, S11 1.811, H18 1.094
S4: C3 1.807, C5 1.756
C5: S4 1.756, C6 1.336, H19 1.081
C6: C5 1.336, C7 1.503, H20 1.082
C7: C6 1.503, C8 1.507, H21 1.088, H22 1.088
C8: C7 1.507, O9 1.202, O10 1.349
O9: C8 1.202
O10: C8 1.349, H23 0.965
S11: C3 1.811, C12 1.763, O13 1.435, O14 1.435
C12: S11 1.763, H24 1.087, H25 1.086, H26 1.087
O13: S11 1.435
O14: S11 1.435

Angles: C1–C2–C3 126°, C2–C3–S4 113°, C2–C3–S11 109°, S4–C3–S11 112°, C3–S4–C5 100°, S4–C5–C6 122°, C5–C6–C7 124°, C6–C7–C8 110°, C7–C8–O9 125°, C7–C8–O10 112°, O9–C8–O10 123°, C3–S11–C12 105°, C3–S11–O13 107°, C3–S11–O14 108°, C12–S11–O13 109°, C12–S11–O14 108°, O13–S11–O14 120°

C3 [C@@H]: H18, S4, S11 clockwise seen from C2
C5=C6 Z: S4 and C7 on the same side